Computed proton affinities (gas phase, 298.15 K, machine-learned potential, ±2 kJ/mol)

O=C1NC(=O)C(c2cccs2)C1CCO:

ion formed	atom	proton affinity (kJ/mol)
O=C1NC(=[OH+])C(CCO)C1c1cccs1	O	899
O=C1NC(=[OH+])C(c2cccs2)C1CCO	O	869

O=C(OO)C1CCCC(c2ccccc2)C1:

ion formed	atom	proton affinity (kJ/mol)
OOC(=[OH+])C1CCCC(c2ccccc2)C1	O	815

C=CC=C(C(=O)C(F)(F)F)C(C)(C)C:

ion formed	atom	proton affinity (kJ/mol)
C=CC=C(C(=[OH+])C(F)(F)F)C(C)(C)C	O	815

C#CCOC(=O)OC[SiH3]:

ion formed	atom	proton affinity (kJ/mol)
C#CCOC(=[OH+])OC[SiH3]	O	833
C#CCOC(=O)[OH+]C[SiH3]	O	744
C#CC[OH+]C(=O)OC[SiH3]	O	744